Vibrations (calculated, gas phase, harmonic)

**C[C@H](N=O)C(=O)O, C3H5NO3**

Frequencies (harmonic, cm-1): 36, 60, 200, 226, 275, 355, 458, 494, 591, 653, 717, 843, 870, 1056, 1092, 1131, 1186, 1284, 1318, 1403, 1416, 1496, 1500, 1596, 1828, 3063, 3080, 3149, 3154, 3770
Zero-point energy: 229 kJ/mol
Entropy at 298.15 K (vibrations below 60 cm^-1 counted as 60): 360.9 J/(mol K)
Rotational constants (GHz): 4.092, 2.269, 1.566

**FCc1cccnc1OC(F)(F)F, C7H5F4NO**

Frequencies (harmonic, cm-1): 32, 72, 85, 116, 171, 184, 265, 290, 352, 433, 448, 462, 545, 556, 603, 629, 652, 732, 761, 810, 815, 856, 960, 965, 998, 1052, 1072, 1086, 1133, 1197, 1242, 1258, 1272, 1274, 1277, 1311, 1340, 1412, 1479, 1495, 1509, 1637, 1658, 3064, 3112, 3195, 3213, 3225
Zero-point energy: 313 kJ/mol
Entropy at 298.15 K (vibrations below 60 cm^-1 counted as 60): 436.1 J/(mol K)
Rotational constants (GHz): 1.258, 0.564, 0.419